**Calculated isomers (gas phase, 298.15 K)**

C12H13N3O2 (±1.1 kJ/mol):

{"isomer": "C[C@H]1OCC[C@@H]1Oc1nnc2ccccc2n1", "delta_h_relative_to_the_lowest_isomer_listed_kj_per_mol": 0}
{"isomer": "C[C@H]1OCC[C@H]1Oc1nnc2ccccc2n1", "delta_h_relative_to_the_lowest_isomer_listed_kj_per_mol": 6}

C12H13NO2 (±1 kJ/mol):

{"isomer": "CC(=O)O/N=C/C=C/Cc1ccccc1", "delta_h_relative_to_the_lowest_isomer_listed_kj_per_mol": 0}
{"isomer": "CC(=O)O/N=C\\C=C\\Cc1ccccc1", "delta_h_relative_to_the_lowest_isomer_listed_kj_per_mol": 3}
{"isomer": "CC(=O)O/N=C/C=C\\Cc1ccccc1", "delta_h_relative_to_the_lowest_isomer_listed_kj_per_mol": 8}
{"isomer": "CC(=O)O/N=C\\C=C/Cc1ccccc1", "delta_h_relative_to_the_lowest_isomer_listed_kj_per_mol": 11}

C13H18N2OS (±1.1 kJ/mol):

{"isomer": "c1nc(CS[C@]23CC[C@@H]4C[C@@]42CCCN3)co1", "delta_h_relative_to_the_lowest_isomer_listed_kj_per_mol": 0}
{"isomer": "c1nc(CS[C@]23CC[C@H]4C[C@]42CCCN3)co1", "delta_h_relative_to_the_lowest_isomer_listed_kj_per_mol": 6}

C5H6F2O (±0.8 kJ/mol):

{"isomer": "C/C(C=O)=C\\C(F)F", "delta_h_relative_to_the_lowest_isomer_listed_kj_per_mol": 0}
{"isomer": "C/C(C=O)=C/C(F)F", "delta_h_relative_to_the_lowest_isomer_listed_kj_per_mol": 13}

C7H13N5O2 (±3 kJ/mol):

{"isomer": "CC(C)(C)c1nc(NO)n(C(N)=O)n1", "delta_h_relative_to_the_lowest_isomer_listed_kj_per_mol": 0}
{"isomer": "CN[C@H]1CN[C@@H](OC)N1C(=O)NC#N", "delta_h_relative_to_the_lowest_isomer_listed_kj_per_mol": 5}
{"isomer": "CN(C)[C@](C)(CC(=O)O)c1nnn[nH]1", "delta_h_relative_to_the_lowest_isomer_listed_kj_per_mol": 41}
{"isomer": "CC(=O)NN[C@H](CO)c1nn[nH]c1C", "delta_h_relative_to_the_lowest_isomer_listed_kj_per_mol": 63}
{"isomer": "CN(C)COC(=O)n1nncc1CN", "delta_h_relative_to_the_lowest_isomer_listed_kj_per_mol": 74}
{"isomer": "C1CCC(NCONc2nnon2)C1", "delta_h_relative_to_the_lowest_isomer_listed_kj_per_mol": 394}

C15H27N5 (±1.3 kJ/mol):

{"isomer": "C[C@H]([C@H]1CC[C@]2(C(C)(C)C)CCCN[C@H]12)n1cnnn1", "delta_h_relative_to_the_lowest_isomer_listed_kj_per_mol": 0}
{"isomer": "C[C@H]([C@H]1CC[C@@]2(C(C)(C)C)CCCN[C@@H]12)n1cnnn1", "delta_h_relative_to_the_lowest_isomer_listed_kj_per_mol": 8}
{"isomer": "C[C@H]([C@@H]1CC[C@]2(C(C)(C)C)CCCN[C@@H]12)n1cnnn1", "delta_h_relative_to_the_lowest_isomer_listed_kj_per_mol": 40}
{"isomer": "C[C@H]([C@H]1CC[C@@]2(C(C)(C)C)CCCN[C@H]12)n1cnnn1", "delta_h_relative_to_the_lowest_isomer_listed_kj_per_mol": 44}